Reaction energies, calculated (isolated molecules, 298.15 K, ±0.03 eV)

| reaction | type | ΔH (eV) | Gibbs energy of reaction (eV) |
| --- | --- | --- | --- |
| CCc1cc2ccc(S)cc2o1 + nitric acid (O[N+](=O)[O-]) = CCc1cc2cc([N+](=O)[O-])c(S)cc2o1 + water (O) | nitration of the aromatic ring with nitric acid | -1.197 | -1.098 |
| CCc1cc2ccc(S)cc2o1 + nitric acid (O[N+](=O)[O-]) = CCc1oc2cc(S)ccc2c1[N+](=O)[O-] + water (O) | nitration of the aromatic ring with nitric acid | -1.242 | -1.172 |
| CCc1cc2ccc(S)cc2o1 + chlorine (ClCl) = CC(Cl)c1cc2ccc(S)cc2o1 + hydrogen chloride (Cl) | chlorination of a saturated carbon | -1.234 | -1.190 |
| CCc1cc2ccc(S)cc2o1 + chlorine (ClCl) = Sc1ccc2cc(CCCl)oc2c1 + hydrogen chloride (Cl) | chlorination of a saturated carbon | -1.215 | -1.187 |
| CCc1cc2ccc(S)cc2o1 + chlorine (ClCl) = CCc1cc2c(Cl)cc(S)cc2o1 + hydrogen chloride (Cl) | chlorination of the aromatic ring | -1.280 | -1.258 |
| CCc1cc2ccc(S)cc2o1 + chlorine (ClCl) = CCc1oc2cc(S)ccc2c1Cl + hydrogen chloride (Cl) | chlorination of the aromatic ring | -1.182 | -1.168 |
| CCc1cc2ccc(S)cc2o1 + methane (C) = ethane (CC) + Cc1cc2ccc(S)cc2o1 | exchange of groups with methane | 0.103 | 0.069 |
| CCc1cc2ccccc2o1 + chlorine (ClCl) = ClCCc1cc2ccccc2o1 + hydrogen chloride (Cl) | chlorination of a saturated carbon | -1.218 | -1.200 |
| CCc1cc2ccccc2o1 + methane (C) = ethane (CC) + Cc1cc2ccccc2o1 | exchange of groups with methane | 0.103 | 0.070 |
| CCc1cc2ccccc2o1 + chlorine (ClCl) = CCc1cc2c(Cl)cccc2o1 + hydrogen chloride (Cl) | chlorination of the aromatic ring | -1.296 | -1.274 |
| CCc1cc2ccccc2o1 + chlorine (ClCl) = CCc1cc2cccc(Cl)c2o1 + hydrogen chloride (Cl) | chlorination of the aromatic ring | -1.211 | -1.189 |
| CCc1cc2ccccc2o1 + chlorine (ClCl) = CC(Cl)c1cc2ccccc2o1 + hydrogen chloride (Cl) | chlorination of a saturated carbon | -1.235 | -1.201 |
| CCc1cc2ccccc2o1 + nitric acid (O[N+](=O)[O-]) = CCc1cc2cc([N+](=O)[O-])ccc2o1 + water (O) | nitration of the aromatic ring with nitric acid | -1.371 | -1.307 |
| CCc1cc2ccccc2o1 + nitric acid (O[N+](=O)[O-]) = CCc1cc2c([N+](=O)[O-])cccc2o1 + water (O) | nitration of the aromatic ring with nitric acid | -1.348 | -1.283 |
| CCc1ccc2cc(-c3ccccc3)oc2c1 + nitric acid (O[N+](=O)[O-]) = CCc1ccc2cc(-c3ccccc3)oc2c1[N+](=O)[O-] + water (O) | nitration of the aromatic ring with nitric acid | -1.070 | -0.999 |
| CCc1ccc2cc(-c3ccccc3)oc2c1 + chlorine (ClCl) = CC(Cl)c1ccc2cc(-c3ccccc3)oc2c1 + hydrogen chloride (Cl) | chlorination of a saturated carbon | -1.309 | -1.267 |
| CCc1ccc2cc(-c3ccccc3)oc2c1 + chlorine (ClCl) = CCc1ccc2cc(-c3ccccc3)oc2c1Cl + hydrogen chloride (Cl) | chlorination of the aromatic ring | -1.234 | -1.199 |
| CCc1ccc2cc(-c3ccccc3)oc2c1 + nitric acid (O[N+](=O)[O-]) = CCc1ccc2c([N+](=O)[O-])c(-c3ccccc3)oc2c1 + water (O) | nitration of the aromatic ring with nitric acid | -1.087 | -1.018 |
| CCc1ccc2cc(-c3ccccc3)oc2c1 + chlorine (ClCl) = ClCCc1ccc2cc(-c3ccccc3)oc2c1 + hydrogen chloride (Cl) | chlorination of a saturated carbon | -1.256 | -1.228 |
| CCc1ccc2cc(-c3ccccc3)oc2c1 + chlorine (ClCl) = CCc1ccc2cc(-c3cccc(Cl)c3)oc2c1 + hydrogen chloride (Cl) | chlorination of the aromatic ring | -1.270 | -1.242 |
| CCc1ccc2cc(-c3ccccc3)oc2c1 + methane (C) = ethane (CC) + Cc1ccc2cc(-c3ccccc3)oc2c1 | exchange of groups with methane | 0.117 | 0.055 |
| CCc1ccc2cc(Br)oc2c1 + methane (C) = ethane (CC) + Cc1ccc2cc(Br)oc2c1 | exchange of groups with methane | 0.117 | 0.059 |
| CCc1ccc2cc(Br)oc2c1 + chlorine (ClCl) = CCc1cc(Cl)c2cc(Br)oc2c1 + hydrogen chloride (Cl) | chlorination of the aromatic ring | -1.280 | -1.259 |
| CCc1ccc2cc(Br)oc2c1 + nitric acid (O[N+](=O)[O-]) = CCc1ccc2cc(Br)oc2c1[N+](=O)[O-] + water (O) | nitration of the aromatic ring with nitric acid | -1.016 | -0.950 |
| CCc1ccc2cc(Br)oc2c1 + hydrogen chloride (Cl) = CCc1ccc2cc(Cl)oc2c1 + hydrogen bromide (Br) | exchange of bromine for chlorine | 0.028 | 0.028 |
| CCc1ccc2cc(Br)oc2c1 + chlorine (ClCl) = CCc1ccc2cc(Br)oc2c1Cl + hydrogen chloride (Cl) | chlorination of the aromatic ring | -1.209 | -1.176 |
| CCc1ccc2cc(Br)oc2c1 + nitric acid (O[N+](=O)[O-]) = CCc1ccc2c([N+](=O)[O-])c(Br)oc2c1 + water (O) | nitration of the aromatic ring with nitric acid | -1.085 | -1.022 |
| CCc1ccc2cc(Br)oc2c1 + chlorine (ClCl) = CC(Cl)c1ccc2cc(Br)oc2c1 + hydrogen chloride (Cl) | chlorination of a saturated carbon | -1.301 | -1.257 |
| CCc1ccc2cc(Br)oc2c1 + chlorine (ClCl) = ClCCc1ccc2cc(Br)oc2c1 + hydrogen chloride (Cl) | chlorination of a saturated carbon | -1.246 | -1.220 |
| CCc1ccc2cc(C(=O)O)oc2c1 + chlorine (ClCl) = O=C(O)c1cc2ccc(CCCl)cc2o1 + hydrogen chloride (Cl) | chlorination of a saturated carbon | -1.238 | -1.210 |
| CCc1ccc2cc(C(=O)O)oc2c1 + nitric acid (O[N+](=O)[O-]) = CCc1cc2oc(C(=O)O)cc2cc1[N+](=O)[O-] + water (O) | nitration of the aromatic ring with nitric acid | -1.183 | -1.103 |
| CCc1ccc2cc(C(=O)O)oc2c1 + chlorine (ClCl) = CC(Cl)c1ccc2cc(C(=O)O)oc2c1 + hydrogen chloride (Cl) | chlorination of a saturated carbon | -1.294 | -1.250 |
| CCc1ccc2cc(C(=O)O)oc2c1 + nitric acid (O[N+](=O)[O-]) = CCc1ccc2cc(C(=O)O)oc2c1[N+](=O)[O-] + water (O) | nitration of the aromatic ring with nitric acid | -1.017 | -0.944 |
| CCc1ccc2cc(C(=O)O)oc2c1 + methane (C) = ethane (CC) + Cc1ccc2cc(C(=O)O)oc2c1 | exchange of groups with methane | 0.112 | 0.055 |
| CCc1ccc2cc(C(=O)O)oc2c1 = CCc1ccc2ccoc2c1 + carbon dioxide (O=C=O) | loss of carbon dioxide | -0.244 | -0.703 |
| CCc1ccc2cc(C(=O)O)oc2c1 + chlorine (ClCl) = CCc1ccc2cc(C(=O)O)oc2c1Cl + hydrogen chloride (Cl) | chlorination of the aromatic ring | -1.202 | -1.171 |
| CCc1ccc2cc(C(=O)O)oc2c1 + methanol (CO) = CCc1ccc2cc(C(=O)OC)oc2c1 + water (O) | esterification with methanol | -0.223 | -0.171 |
| CCc1ccc2cc(C(N)=O)oc2c1 + chlorine (ClCl) = CCc1cc(Cl)c2cc(C(N)=O)oc2c1 + hydrogen chloride (Cl) | chlorination of the aromatic ring | -1.268 | -1.247 |
| CCc1ccc2cc(C(N)=O)oc2c1 + chlorine (ClCl) = CCc1ccc2c(Cl)c(C(N)=O)oc2c1 + hydrogen chloride (Cl) | chlorination of the aromatic ring | -1.073 | -1.061 |
| CCc1ccc2cc(C(N)=O)oc2c1 + methane (C) = CCc1ccc2cc(C)oc2c1 + formamide (NC=O) | exchange of groups with methane | 0.313 | 0.214 |
| CCc1ccc2cc(C(N)=O)oc2c1 + chlorine (ClCl) = CC(Cl)c1ccc2cc(C(N)=O)oc2c1 + hydrogen chloride (Cl) | chlorination of a saturated carbon | -1.294 | -1.251 |
| CCc1ccc2cc(C(N)=O)oc2c1 + nitric acid (O[N+](=O)[O-]) = CCc1ccc2c([N+](=O)[O-])c(C(N)=O)oc2c1 + water (O) | nitration of the aromatic ring with nitric acid | -0.974 | -0.882 |
| CCc1ccc2cc(C(N)=O)oc2c1 + methane (C) = ethane (CC) + Cc1ccc2cc(C(N)=O)oc2c1 | exchange of groups with methane | 0.117 | 0.058 |
| CCc1ccc2cc(C(N)=O)oc2c1 + water (O) = CCc1ccc2cc(C(=O)O)oc2c1 + ammonia (N) | hydrolysis of the C(=O)-N bond | 0.169 | 0.188 |
| CCc1ccc2cc(C(N)=O)oc2c1 + chlorine (ClCl) = NC(=O)c1cc2ccc(CCCl)cc2o1 + hydrogen chloride (Cl) | chlorination of a saturated carbon | -1.240 | -1.213 |